**Bond strengths, calculated (isolated molecules, 298.15 K, machine-learned potential, ±2 kJ/mol)**

NC(=O)CC=CC(=O)CF

bond: radicals formed, bond dissociation enthalpy (kJ/mol)
C-N: [NH2] + O=[C]CC=CC(=O)CF, 421.6
C-C: N[C]=O + [CH2]C=CC(=O)CF, 292.6
C-C: [CH2]C(N)=O + [CH]=CC(=O)CF, 420.0
C-C: [CH]=CCC(N)=O + O=[C]CF, 415.1
C-C: NC(=O)CC=C[C]=O + [CH2]F, 352.2
C-F: [CH2]C(=O)C=CCC(N)=O + [F], 431.1
N-H: [NH]C(=O)CC=CC(=O)CF + [H], 478.0
C-H: NC(=O)[CH]C=CC(=O)CF + [H], 345.9
C-H: NC(=O)C[C]=CC(=O)CF + [H], 449.0
C-H: NC(=O)CC=[C]C(=O)CF + [H], 461.2
C-H: NC(=O)CC=CC(=O)[CH]F + [H], 377.3

CCc1ccc(C(F)F)o1

C-C: [CH3] + [CH2]c1ccc(C(F)F)o1, 314.2
C-C: [CH2]C + FC(F)c1cc[c]o1, 471.3
C-C: CCc1cc[c]o1 + F[CH]F, 470.3
C-F: CCc1ccc([CH]F)o1 + [F], 441.8
C-H: [CH2]Cc1ccc(C(F)F)o1 + [H], 427.7
C-H: C[CH]c1ccc(C(F)F)o1 + [H], 354.4
C-H: CCc1[c]cc(C(F)F)o1 + [H], 502.5
C-H: CCc1c[c]c(C(F)F)o1 + [H], 505.2
C-H: CCc1ccc([C](F)F)o1 + [H], 394.3

CC(=O)NC1(NC(=O)c2ncnc3ccccc23)CCC1

C-C: [CH3] + O=[C]NC1(NC(=O)c2ncnc3ccccc23)CCC1, 370.2
C-N: C[C]=O + [NH]C1(NC(=O)c2ncnc3ccccc23)CCC1, 399.1
C-N: CC([NH])=O + O=C(N[C]1CCC1)c1ncnc2ccccc12, 386.2
C-N: CC(=O)N[C]1CCC1 + [NH]C(=O)c1ncnc2ccccc12, 421.2
C-N: CC(=O)NC1([NH])CCC1 + O=[C]c1ncnc2ccccc12, 420.7
C-C: CC(=O)NC1(N[C]=O)CCC1 + [c]1ncnc2ccccc12, 399.7
C-H: [CH2]C(=O)NC1(NC(=O)c2ncnc3ccccc23)CCC1 + [H], 410.8
N-H: CC(=O)[N]C1(NC(=O)c2ncnc3ccccc23)CCC1 + [H], 450.6
N-H: CC(=O)NC1([N]C(=O)c2ncnc3ccccc23)CCC1 + [H], 469.5
C-H: CC(=O)NC1(NC(=O)c2n[c]nc3ccccc23)CCC1 + [H], 456.8
C-H: CC(=O)NC1(NC(=O)c2ncnc3[c]cccc23)CCC1 + [H], 482.1
C-H: CC(=O)NC1(NC(=O)c2ncnc3c[c]ccc23)CCC1 + [H], 470.9
C-H: CC(=O)NC1(NC(=O)c2ncnc3cc[c]cc23)CCC1 + [H], 472.3
C-H: CC(=O)NC1(NC(=O)c2ncnc3ccc[c]c23)CCC1 + [H], 472.3
C-H: CC(=O)NC1(NC(=O)c2ncnc3ccccc23)[CH]CC1 + [H], 425.6
C-H: CC(=O)NC1(NC(=O)c2ncnc3ccccc23)C[CH]C1 + [H], 419.9

CCC(Br)C=O

C-C: [CH3] + [CH2]C(Br)C=O, 368.5
C-C: [CH2]C + O=C[CH]Br, 340.8
C-Br: CC[CH]C=O + [Br], 253.2
C-C: CC[CH]Br + [CH]=O, 339.0
C-H: [CH2]CC(Br)C=O + [H], 426.1
C-H: C[CH]C(Br)C=O + [H], 400.5
C-H: CC[C](Br)C=O + [H], 364.1
C-H: CCC(Br)[C]=O + [H], 374.9